Reaction enthalpies from bond strengths (calculated, gas phase, 298.15 K, bond dissociation enthalpies in kJ/mol, machine-learned potential, ±3 kJ/mol)

CSc1cccc(C(=O)OCN)c1 + CCl → CN + CSc1cccc(C(=O)OCCl)c1: ΔH 37.6 kJ/mol
  broken: N-C in CSc1cccc(C(=O)OCN)c1 378.2, C-Cl in CCl 349.7
  formed: N-C in CN 352.4, C-Cl in CSc1cccc(C(=O)OCCl)c1 337.9

CSc1cccc(C(=O)OC[N+](=O)[O-])c1 + C → C[N+](=O)[O-] + COC(=O)c1cccc(SC)c1: ΔH 14.2 kJ/mol
  broken: N-C in CSc1cccc(C(=O)OC[N+](=O)[O-])c1 244.2, C-H in C 438.0
  formed: N-C in C[N+](=O)[O-] 253.2, C-H in COC(=O)c1cccc(SC)c1 414.8

Cc1cccc(C(=O)OCC(=O)O)c1 + C → CC(=O)COC(=O)c1cccc(C)c1 + O: ΔH 40.4 kJ/mol
  broken: C-O in Cc1cccc(C(=O)OCC(=O)O)c1 456.3, C-H in C 438.0
  formed: C-C in CC(=O)COC(=O)c1cccc(C)c1 357.5, O-H in O 496.4

Cc1cccc(C(=O)OCC(C)(C)C)c1 + O → CC(C)(C)COC(=O)O + Cc1ccccc1: ΔH 8.8 kJ/mol
  broken: C-C in Cc1cccc(C(=O)OCC(C)(C)C)c1 449.9, O-H in O 496.4
  formed: C-O in CC(C)(C)COC(=O)O 467.1, C-H in Cc1ccccc1 470.4

Cc1cccc(C(=O)OCC(N)=O)c1 + F → NC(=O)CF + Cc1cccc(C(=O)O)c1: ΔH 11.0 kJ/mol
  broken: C-O in Cc1cccc(C(=O)OCC(N)=O)c1 353.1, F-H in F 570.3
  formed: C-F in NC(=O)CF 455.2, O-H in Cc1cccc(C(=O)O)c1 457.2